Bond dissociation enthalpy by substituent (computed, isolated molecules, 298.15 K, ±0.5 kcal/mol)

substituent: molecule | product | bond dissociation enthalpy (kcal/mol)
methoxycarbonyl: COC(=O)CCCCO | COC(=O)CC[CH]CO + [H] | 96.7
aminomethyl: NCCCCCO | NCCC[CH]CO + [H] | 97.0
hydroxymethyl: OCCCCCO | OC[CH]CCCO + [H] | 98.1
methylthio: CSCCCCO | CSCC[CH]CO + [H] | 98.2
hydroperoxy: OCCCCOO | OC[CH]CCOO + [H] | 98.3
methylsulfonyl: CS(=O)(=O)CCCCO | CS(=O)(=O)CC[CH]CO + [H] | 98.4
benzyl: OCCCCCc1ccccc1 | OC[CH]CCCc1ccccc1 + [H] | 98.4
acetamido: CC(=O)NCCCCO | CC(=O)NCC[CH]CO + [H] | 98.5
dimethylamino: CN(C)CCCCO | CN(C)CC[CH]CO + [H] | 98.6
methoxy: COCCCCO | COCC[CH]CO + [H] | 98.7
acetoxy: CC(=O)OCCCCO | CC(=O)OCC[CH]CO + [H] | 98.7
methylperoxy: COOCCCCO | COOCC[CH]CO + [H] | 98.8
formyl: O=CCCCCO | O=CCC[CH]CO + [H] | 98.8
hydroxy: OCCCCO | OC[CH]CCO + [H] | 98.8
fluoro: OCCCCF | OC[CH]CCF + [H] | 98.8
acetyl: CC(=O)CCCCO | CC(=O)CC[CH]CO + [H] | 98.8
cyclopropyl: OCCCCC1CC1 | OC[CH]CCC1CC1 + [H] | 99.2
nitro: O=[N+]([O-])CCCCO | O=[N+]([O-])CC[CH]CO + [H] | 99.2
mercapto: OCCCCS | OC[CH]CCS + [H] | 99.3
isopropyl: CC(C)CCCCO | CC(C)CC[CH]CO + [H] | 99.4
methyl: CCCCCO | CCC[CH]CO + [H] | 99.4
vinyl: C=CCCCCO | C=CCC[CH]CO + [H] | 99.4
H: CCCCO | CC[CH]CO + [H] | 99.4
carbamoyl: NC(=O)CCCCO | NC(=O)CC[CH]CO + [H] | 99.5
tert-butyl: CC(C)(C)CCCCO | CC(C)(C)CC[CH]CO + [H] | 99.5
amino: NCCCCO | NCC[CH]CO + [H] | 99.7
phenyl: OCCCCc1ccccc1 | OC[CH]CCc1ccccc1 + [H] | 99.7
bromo: OCCCCBr | OC[CH]CCBr + [H] | 99.7
chloro: OCCCCCl | OC[CH]CCCl + [H] | 99.8
ethynyl: C#CCCCCO | C#CCC[CH]CO + [H] | 99.9
ethyl: CCCCCCO | CCCC[CH]CO + [H] | 100.1
trifluoromethyl: OCCCCC(F)(F)F | OC[CH]CCC(F)(F)F + [H] | 100.1
cyano: N#CCCCCO | N#CCC[CH]CO + [H] | 100.2
carboxy: O=C(O)CCCCO | O=C(O)CC[CH]CO + [H] | 100.2

H: C=CCc1ncccn1 | C=CCc1n[c]ccn1 + [H] | 106.2
4-methylphenyl: C=CCc1nccc(-c2ccc(C)cc2)n1 | C=CCc1n[c]cc(-c2ccc(C)cc2)n1 + [H] | 106.5
4-pyridyl: C=CCc1nccc(-c2ccncc2)n1 | C=CCc1n[c]cc(-c2ccncc2)n1 + [H] | 106.7
4-cyanophenyl: C=CCc1nccc(-c2ccc(C#N)cc2)n1 | C=CCc1n[c]cc(-c2ccc(C#N)cc2)n1 + [H] | 106.8
bromo: C=CCc1nccc(Br)n1 | C=CCc1n[c]cc(Br)n1 + [H] | 107.1
hydroxymethyl: C=CCc1nccc(CO)n1 | C=CCc1n[c]cc(CO)n1 + [H] | 107.1

tert-butyl: CC(C)(C)CC(Br)c1cccs1 | CC(C)(C)C[C](Br)c1cccs1 + [H] | 83.0
bromo: BrCC(Br)c1cccs1 | BrC[C](Br)c1cccs1 + [H] | 83.8
H: CC(Br)c1cccs1 | C[C](Br)c1cccs1 + [H] | 84.0
isopropenyl: C=C(C)CC(Br)c1cccs1 | C=C(C)C[C](Br)c1cccs1 + [H] | 84.1
formyl: O=CCC(Br)c1cccs1 | O=CC[C](Br)c1cccs1 + [H] | 84.3
phenoxy: BrC(COc1ccccc1)c1cccs1 | Br[C](COc1ccccc1)c1cccs1 + [H] | 84.7
4-(trifluoromethyl)phenyl: FC(F)(F)c1ccc(CC(Br)c2cccs2)cc1 | FC(F)(F)c1ccc(C[C](Br)c2cccs2)cc1 + [H] | 84.7
allyl: C=CCCC(Br)c1cccs1 | C=CCC[C](Br)c1cccs1 + [H] | 84.8
nitro: O=[N+]([O-])CC(Br)c1cccs1 | O=[N+]([O-])C[C](Br)c1cccs1 + [H] | 85.3